## Geometry and vibrations (calculated, gas phase, Å, at the energy minimum)

### C=C[C@@H](N/C=C/[S@](C)=O)c1ccc(C#N)cc1, C13H14N2OS

31
C13H14N2OS
C 0.132 -1.669 -0.315
H 3.297 -0.484 0.042
N -4.249 3.628 -0.892
C 2.236 -0.548 0.252
H 0.736 0.166 1.630
C -0.314 -2.757 -1.250
H -0.672 -4.238 0.204
C -2.007 -0.487 0.264
H 0.439 0.617 -1.794
H -2.244 -1.327 0.904
H -0.333 -2.496 -2.303
H 0.063 -2.042 0.716
H 1.263 2.769 2.209
O 4.242 0.948 1.573
C -2.904 0.563 0.149
H -3.836 0.557 0.695
C 1.764 0.147 1.297
C -0.803 -0.477 -0.438
C -2.594 1.644 -0.680
S 2.932 1.061 2.260
C -1.391 1.662 -1.387
C 2.295 2.697 1.870
C -0.682 -3.970 -0.845
C -3.511 2.741 -0.798
H -1.158 2.504 -2.022
H 2.916 3.418 2.397
N 1.502 -1.312 -0.625
H 2.025 -2.031 -1.094
H 2.365 2.837 0.793
H -1.006 -4.722 -1.549
C -0.502 0.603 -1.264

Frequencies (harmonic, cm-1): 24, 35, 41, 57, 73, 89, 117, 135, 166, 194, 211, 233, 251, 290, 319, 338, 371, 377, 406, 407, 457, 484, 495, 542, 557, 568, 630, 653, 676, 694, 733, 752, 771, 829, 838, 856, 869, 947, 957, 967, 971, 979, 990, 996, 1016, 1039, 1065, 1108, 1128, 1162, 1190, 1203, 1220, 1244, 1249, 1292, 1309, 1316, 1326, 1327, 1336, 1368, 1441, 1452, 1460, 1468, 1509, 1544, 1614, 1658, 1681, 1693, 2280, 2979, 3039, 3146, 3147, 3156, 3158, 3174, 3176, 3198, 3199, 3209, 3211, 3243, 3620
Zero-point energy: 152.5 kcal/mol
Entropy at 298.15 K (vibrations below 60 cm^-1 counted as 60): 562.1 J/(mol K)
Rotational constants (GHz): 0.476, 0.276, 0.190

### C=C[C@@H](N/C=C\[S@@](C)=O)c1ccc(C#N)cc1, C13H14N2OS

31
C13H14N2OS
H -0.292 -0.682 3.022
H 2.596 -0.481 1.998
H 1.231 -1.411 3.772
C 2.639 -2.183 -3.185
C 1.221 0.073 -2.784
N -5.778 1.620 1.259
S 0.930 -1.633 -3.090
C 1.015 0.510 0.854
C -0.974 1.811 1.673
C -4.638 1.432 1.186
C -3.225 1.200 1.096
H -0.283 2.460 2.196
H -1.006 -0.895 -0.375
H -2.720 2.863 2.358
H 3.117 -1.695 -4.033
H 1.511 1.487 0.892
H -3.433 -0.501 -0.195
O 0.390 -2.242 -1.832
H 1.405 1.659 -1.424
H 1.182 -1.103 -0.481
C -0.480 0.752 0.911
N 1.455 -0.128 -0.379
H 2.622 -3.261 -3.327
H 3.139 -1.922 -2.255
C -2.740 0.141 0.328
H 1.169 0.722 -3.645
C 0.779 -0.826 2.984
C 1.352 0.582 -1.542
C 1.525 -0.310 2.011
C -2.337 2.041 1.771
C -1.372 -0.079 0.236

Frequencies (harmonic, cm-1): 29, 41, 49, 55, 63, 86, 127, 139, 152, 208, 232, 244, 276, 288, 337, 344, 371, 407, 411, 440, 473, 507, 541, 554, 587, 620, 650, 663, 676, 699, 730, 763, 778, 822, 841, 859, 877, 952, 959, 962, 973, 984, 988, 1009, 1021, 1039, 1051, 1086, 1112, 1138, 1168, 1202, 1223, 1233, 1276, 1304, 1321, 1331, 1338, 1342, 1368, 1392, 1443, 1453, 1454, 1467, 1497, 1549, 1612, 1659, 1679, 1693, 2280, 3011, 3043, 3152, 3152, 3152, 3155, 3165, 3176, 3179, 3208, 3208, 3218, 3246, 3439
Zero-point energy: 153.0 kcal/mol
Entropy at 298.15 K (vibrations below 60 cm^-1 counted as 60): 556.8 J/(mol K)
Rotational constants (GHz): 0.691, 0.233, 0.197

### C=C[C@@H](N/C=C/[S@@](C)=O)c1ccc(N)cc1, C12H16N2OS

32
C12H16N2OS
C 2.208 -0.431 0.483
H -0.556 3.049 3.840
H 1.900 0.175 2.374
C -1.050 -1.294 0.756
H 0.169 3.415 2.179
C 1.909 -0.391 -0.824
C -2.116 -1.949 0.153
C -2.868 0.134 -0.775
C -3.038 -1.244 -0.622
H 4.134 0.137 -3.654
H 0.967 -0.065 -1.241
H -2.232 -3.018 0.278
N 1.406 -0.027 1.522
S 3.074 -1.102 -1.944
O 4.304 -1.401 -1.168
C -0.197 2.685 2.889
H -3.998 -2.873 -1.355
H -0.587 0.662 3.309
H -3.576 0.697 -1.369
H -4.521 -1.432 -1.994
H -0.332 -1.857 1.336
H 2.491 0.756 -3.325
H 3.168 -0.845 0.768
H 0.545 1.662 0.629
C 0.255 0.827 1.281
C -1.799 0.779 -0.169
C -0.877 0.078 0.603
H -1.683 1.849 -0.301
H 3.833 1.131 -2.193
C 3.417 0.396 -2.879
N -4.140 -1.892 -1.183
C -0.211 1.387 2.594

Frequencies (harmonic, cm-1): 25, 34, 42, 58, 72, 114, 120, 170, 182, 222, 237, 251, 279, 293, 328, 367, 381, 392, 406, 415, 417, 464, 493, 532, 588, 630, 639, 655, 683, 696, 736, 754, 812, 830, 830, 840, 862, 946, 948, 953, 968, 970, 978, 992, 1016, 1032, 1058, 1095, 1105, 1144, 1162, 1192, 1205, 1244, 1250, 1294, 1306, 1312, 1316, 1324, 1338, 1353, 1369, 1453, 1459, 1468, 1470, 1512, 1557, 1635, 1657, 1674, 1681, 1692, 2971, 3039, 3143, 3147, 3156, 3156, 3161, 3172, 3175, 3180, 3196, 3200, 3239, 3567, 3624, 3670
Zero-point energy: 164.1 kcal/mol
Entropy at 298.15 K (vibrations below 60 cm^-1 counted as 60): 551.3 J/(mol K)
Rotational constants (GHz): 0.564, 0.285, 0.218

### C=C[C@@H](N/C=C/[S@@](C)=O)c1cccs1, C10H13NOS2

27
C10H13NOS2
C 0.665 3.093 -0.343
H 1.078 -0.983 -0.329
H -0.520 -0.856 1.552
H 2.944 -0.827 -2.066
S -0.666 2.065 -0.669
C 2.324 -1.174 -2.891
H -1.434 -2.023 -1.798
H 2.267 3.167 1.101
C -0.893 -1.466 -1.043
H -2.927 1.063 1.498
O 2.134 -3.445 -1.604
H 2.946 -1.621 -3.663
C 0.450 -1.495 -1.046
S 1.240 -2.468 -2.272
C 1.384 2.666 0.736
C -2.492 -0.222 3.106
H -3.312 0.115 3.722
H -1.843 -0.987 3.513
C 0.840 1.484 1.311
H 1.725 -0.363 -3.299
C -0.275 1.043 0.656
H 0.854 3.947 -0.971
H 1.255 0.978 2.171
C -1.144 -0.135 1.009
C -2.279 0.290 1.897
H -2.630 -1.102 -0.087
N -1.695 -0.747 -0.191

Frequencies (harmonic, cm-1): 28, 43, 44, 65, 75, 92, 141, 163, 208, 238, 242, 288, 316, 332, 368, 390, 433, 447, 461, 522, 587, 620, 658, 678, 702, 712, 738, 772, 782, 843, 873, 877, 917, 954, 955, 956, 974, 983, 1015, 1053, 1061, 1099, 1104, 1162, 1190, 1243, 1246, 1256, 1301, 1317, 1329, 1332, 1347, 1400, 1454, 1460, 1471, 1477, 1511, 1578, 1679, 1693, 2992, 3041, 3146, 3147, 3156, 3159, 3170, 3186, 3204, 3224, 3242, 3254, 3620
Zero-point energy: 132.7 kcal/mol
Entropy at 298.15 K (vibrations below 60 cm^-1 counted as 60): 524.0 J/(mol K)
Rotational constants (GHz): 0.729, 0.352, 0.278